Computed geometry (isolated molecules, Å, at the energy minimum):

31
C10H14N4OS2
C -1.046 0.288 -2.924
H -3.182 0.583 1.307
C -0.581 -0.075 1.212
H 0.380 -2.667 2.138
H 2.926 0.047 2.253
H 0.235 -1.224 -3.952
H -0.586 1.936 1.350
C -0.557 -0.500 -4.012
H -2.429 1.181 2.792
S -2.310 0.884 -4.843
C 1.630 -1.277 1.035
H -1.310 -0.840 0.929
N -1.212 1.207 1.032
C -2.499 1.328 1.711
H 1.736 -2.029 3.080
H 3.625 -0.368 0.674
C 2.700 -0.178 1.213
H 2.134 1.257 -0.402
O 0.984 -1.346 -1.761
H 1.924 -2.091 0.377
N -0.605 0.282 -1.610
C 0.377 -0.522 -1.102
C 0.681 -0.251 0.359
H -1.067 0.911 -0.955
H 1.474 1.676 1.188
C 1.769 0.853 0.540
S -0.057 -0.445 2.938
H -2.915 2.313 1.512
N -2.029 1.105 -3.254
N -1.189 -0.254 -5.144
C 0.996 -1.786 2.320
SMILES: CN[C@@H]1SC[C@@H]2CC[C@@]21C(=O)Nc1cnsn1